**Bond dissociation enthalpy by substituent, calculated (gas phase, 298.15 K, from a machine-learned potential, ±0.02 eV)**

substituent	molecule	product	bond dissociation enthalpy (eV)
H	CCCC(=O)Nc1ccccc1	CCCC(=O)Nc1[c]cccc1 + [H]	4.896
cyclopropyl	CCCC(=O)Nc1cccc(C2CC2)c1	CCCC(=O)Nc1[c]ccc(C2CC2)c1 + [H]	4.916
acetoxy	CCCC(=O)Nc1cccc(OC(C)=O)c1	CCCC(=O)Nc1[c]ccc(OC(C)=O)c1 + [H]	4.928
fluoro	CCCC(=O)Nc1cccc(F)c1	CCCC(=O)Nc1[c]ccc(F)c1 + [H]	4.942
amino	CCCC(=O)Nc1cccc(N)c1	CCCC(=O)Nc1[c]ccc(N)c1 + [H]	4.946